Bonds broken and formed (calculated, isolated molecules, 298.15 K, bond dissociation enthalpies in kcal/mol, ±0.5 kcal/mol)

C=C(C)COB(O)O + ammonia, N → NB(O)O + C=C(C)CO
Broken: B-O in C=C(C)COB(O)O 135.6, N-H in ammonia, N 107.2
Formed: B-N in NB(O)O 128.7, O-H in C=C(C)CO 105.3
ΔH = 242.8 - 234.0 = 8.8 kcal/mol